# Reaction enthalpies from bond strengths (computed, gas phase, 298.15 K, bond dissociation enthalpies in kcal/mol, ±0.5 kcal/mol)

CSCCC(C)S + C → CSC + CCC(C)S
Broken: S-C in CSCCC(C)S 73.2, C-H in C 104.7
Formed: S-C in CSC 72.8, C-H in CCC(C)S 101.4
ΔH = 177.9 - 174.2 = 3.7 kcal/mol